Calculated reaction enthalpies from bond strengths (gas phase, 298.15 K, bond dissociation enthalpies in kJ/mol, machine-learned potential, ±2 kJ/mol)

Cc1c(S(=O)(=O)C(C)N(C)C)cnnc1N(C)C + C → CC + Cc1c(S(=O)(=O)CN(C)C)cnnc1N(C)C; broken C-C in Cc1c(S(=O)(=O)C(C)N(C)C)cnnc1N(C)C 329.2, C-H in C 438.0; formed C-C in CC 376.5, C-H in Cc1c(S(=O)(=O)CN(C)C)cnnc1N(C)C 365.8; ΔH 767.2 - 742.3 = 24.9 kJ/mol

NC=CC1CC1 + C → CC(=CN)C1CC1 + [H][H]; broken C-H in NC=CC1CC1 456.7, C-H in C 438.0; formed C-C in CC(=CN)C1CC1 414.3, H-H in [H][H] 435.4; ΔH 894.7 - 849.7 = 45.0 kJ/mol